Conformers of CC(C)(C)CC[C@@H]1c2cn[nH]c2C[C@@H]1C(=O)N[C@H]1CCCCS1, computed (isolated molecules, atoms numbered as in the SMILES, hydrogens last, ±0.4 kJ/mol)

| conformer | shape | ΔE (kJ/mol) |
| --- | --- | --- |
| 1 | C1-C2-C5-C6 65°; C2-C5-C6-C7 -176°; C5-C6-C7-C8 -64°; C13-C14-C15-O16 -24°; C14-C15-N17-C18 168°; N17 on C18 equatorial | 0.00 |
| 2 | C1-C2-C5-C6 176°; C2-C5-C6-C7 173°; C5-C6-C7-C8 49°; C13-C14-C15-O16 -23°; C14-C15-N17-C18 168°; N17 on C18 equatorial | 1.51 |
| 3 | C1-C2-C5-C6 -64°; C2-C5-C6-C7 175°; C5-C6-C7-C8 -71°; C13-C14-C15-O16 135°; C14-C15-N17-C18 -174°; N17 on C18 equatorial | 6.24 |
| 4 | C1-C2-C5-C6 -180°; C2-C5-C6-C7 178°; C5-C6-C7-C8 -70°; C13-C14-C15-O16 134°; C14-C15-N17-C18 -174°; N17 on C18 equatorial | 6.26 |
| 5 | C1-C2-C5-C6 -64°; C2-C5-C6-C7 175°; C5-C6-C7-C8 -175°; C13-C14-C15-O16 130°; C14-C15-N17-C18 -175°; N17 on C18 equatorial | 15.67 |